Calculated reaction enthalpies from bond strengths (gas phase, 298.15 K, bond dissociation enthalpies in kJ/mol, from a machine-learned potential, ±2 kJ/mol)

C=Cc1cnccc1C1CC1 + hydrogen peroxide, OO -> hydroxycyclopropane, OC1CC1 + C=Cc1cnccc1O: ΔH -223.8 kJ/mol
  broken: C-C in C=Cc1cnccc1C1CC1 463.9, O-O in hydrogen peroxide, OO 209.5
  formed: C-O in hydroxycyclopropane, OC1CC1 429.6, C-O in C=Cc1cnccc1O 467.6